One bond to hydrogen stretched or pressed, calculated positions (pm) and forces (nN, ±0.014). Atoms in the order of the SMILES, hydrogens last

molecule	bond	relaxed length (pm)	length (pm)	force on H, away from its neighbour (nN)	energy above the relaxed shape (zJ)
CO[C@H]1N[C@@H]1Oc1ccccc1	C1–H15	108.5	99.9	6.074	24
CS(=O)(=O)C/C(O)=C\C1CCC1	C10–H21	109.0	130.8	-6.216	83

CO[C@H]1N[C@@H]1Oc1ccccc1

Positions:
C1 -230.5 -173.8 342.0
O2 -174.9 -52.3 294.3
C3 -68.5 -75.0 210.5
N4 -101.7 -125.4 76.3
C5 -52.2 11.5 94.3
O6 78.0 41.7 57.4
C7 96.6 71.5 -75.5
C8 220.9 124.6 -108.9
C9 248.2 156.5 -241.0
C10 152.2 136.1 -339.9
C11 28.9 83.1 -305.2
C12 -0.1 49.8 -173.0
H13 -157.2 -229.9 400.5
H14 -265.0 -235.0 258.6
H15 -307.9 -149.4 400.2
H16 20.9 -114.5 257.6
H17 -26.2 -184.0 42.3
H18 -124.9 89.1 73.7
H19 293.7 140.3 -30.8
H20 344.7 197.8 -266.8
H21 173.7 161.4 -442.7
H22 -46.3 66.4 -381.2
H23 -95.8 6.9 -147.4

Forces:
C1 4.440 -1.465 -3.355
O2 0.104 -0.006 -0.072
C3 -0.040 0.090 -0.011
N4 -0.037 -0.001 -0.002
C5 -0.001 -0.040 0.045
O6 -0.002 0.020 -0.013
C7 0.027 0.006 0.024
C8 -0.014 -0.025 -0.007
C9 0.016 0.014 -0.024
C10 0.021 0.011 -0.005
C11 -0.029 -0.009 -0.074
C12 0.004 0.014 0.044
H13 0.079 -0.035 -0.072
H14 0.096 -0.049 -0.055
H15 -4.691 1.509 3.551
H16 0.024 -0.015 0.007
H17 0.015 -0.013 -0.011
H18 0.000 0.008 -0.017
H19 0.002 0.001 0.011
H20 -0.005 -0.003 0.008
H21 0.000 -0.004 0.010
H22 0.016 0.004 0.020
H23 -0.021 -0.009 -0.001

CS(=O)(=O)C/C(O)=C\C1CCC1

Positions:
C1 22.2 -199.9 -192.0
S2 -142.6 -146.3 -224.6
O3 -232.9 -247.9 -176.4
O4 -150.8 -103.2 -360.8
C5 -163.6 -4.6 -118.7
C6 -156.0 -40.5 26.5
O7 -257.5 -119.4 72.3
C8 -62.0 2.6 111.5
C9 52.0 92.9 82.0
C10 195.2 45.3 118.6
C11 228.4 190.4 159.3
C12 76.8 214.9 174.8
H13 32.3 -222.1 -86.1
H14 36.4 -289.4 -252.0
H15 91.3 -122.0 -223.2
H16 -263.1 31.9 -145.0
H17 -89.7 69.0 -148.7
H18 -283.7 -179.7 1.3
H19 -71.0 -32.2 213.9
H20 51.8 127.2 -21.5
H21 191.2 -33.0 223.3
H22 254.5 -2.3 40.8
H23 291.8 205.5 246.3
H24 269.0 246.5 75.3
H25 35.9 310.8 144.1
H26 43.4 192.3 276.1

Forces:
C1 0.025 0.033 0.022
S2 -0.016 -0.013 -0.011
O3 0.010 0.023 -0.010
O4 -0.003 -0.003 0.005
C5 -0.022 -0.010 0.017
C6 0.022 0.018 -0.002
O7 0.011 0.036 0.060
C8 -0.060 -0.007 -0.029
C9 0.033 -0.164 0.354
C10 -0.250 -3.051 4.345
C11 -0.064 -0.201 0.286
C12 -0.007 -0.021 -0.010
H13 -0.003 -0.001 -0.007
H14 0.002 -0.039 -0.013
H15 -0.010 -0.009 0.005
H16 -0.005 -0.002 -0.007
H17 0.005 0.013 -0.011
H18 -0.012 -0.038 -0.047
H19 0.021 0.019 -0.020
H20 0.061 -0.028 -0.034
H21 0.184 3.690 -4.999
H22 0.030 -0.234 0.226
H23 -0.014 0.030 -0.037
H24 0.034 -0.039 -0.061
H25 0.005 0.006 -0.011
H26 0.015 -0.008 -0.014